Reaction enthalpies from bond strengths (calculated, isolated molecules, 298.15 K, bond dissociation enthalpies in kJ/mol, ±2 kJ/mol):

CCNS(=O)(=O)c1cccc(C2CC2)c1 + ammonia, N → aminocyclopropane, NC1CC1 + CCNS(=O)(=O)c1ccccc1
Broken: C-C in CCNS(=O)(=O)c1cccc(C2CC2)c1 476, N-H in ammonia, N 449
Formed: C-N in aminocyclopropane, NC1CC1 400, C-H in CCNS(=O)(=O)c1ccccc1 473
ΔH = 925 - 873 = 52 kJ/mol

CN(C)C1CC(=O)NC1=O + chlorine, ClCl → hydrogen chloride, Cl + CN(C)C1C(=O)NC(=O)C1Cl
Broken: H-C in CN(C)C1CC(=O)NC1=O 400, Cl-Cl in chlorine, ClCl 242
Formed: H-Cl in hydrogen chloride, Cl 431, C-Cl in CN(C)C1C(=O)NC(=O)C1Cl 312
ΔH = 642 - 743 = -101 kJ/mol

CC#COC(C)=O + hydrogen fluoride, F → fluoromethane, CF + CC#COC=O
Broken: C-C in CC#COC(C)=O 401, F-H in hydrogen fluoride, F 570
Formed: C-F in fluoromethane, CF 461, C-H in CC#COC=O 418
ΔH = 971 - 879 = 92 kJ/mol

C=CCSCCl + methane, C → chloroethane, CCCl + C=CCS
Broken: C-S in C=CCSCCl 308, C-H in methane, C 438
Formed: C-C in chloroethane, CCCl 373, S-H in C=CCS 367
ΔH = 746 - 740 = 6 kJ/mol